## Enthalpies of isomers, computed (gas phase, 298.15 K)

### C12H15NO6S2 (±0.9 kcal/mol)

isomer,relative enthalpy (kcal/mol)
CS(=O)(=O)C(=O)[C@H]1CC[C@@H](NS(=O)(=O)c2ccccc2)O1,31.9
CNc1c(SCC(=O)O)cc(C(=O)OC)cc1S(C)(=O)=O,0.0

### C14H15NS (±0.3 kcal/mol)

isomer,relative enthalpy (kcal/mol)
CS[C@H]1C=CCC[C@@H]1c1ccc(C#N)cc1,0.5
CS[C@H]1C=CCC[C@H]1c1ccc(C#N)cc1,0.0

### C9H15ClO6S2 (±0.3 kcal/mol)

isomer,relative enthalpy (kcal/mol)
COCSCO[C@H](Cl)S(=O)(=O)[C@]1(C=O)[C@@H](C)[C@@H]1O,4.9
COCSCO[C@H](Cl)S(=O)(=O)[C@@]1(C=O)[C@@H](C)[C@H]1O,4.8
COCSCO[C@H](Cl)S(=O)(=O)[C@@]1(C=O)[C@H](C)[C@H]1O,0.4
COCSCO[C@H](Cl)S(=O)(=O)[C@]1(C=O)[C@H](C)[C@H]1O,0.0

### C9H15NO2 (±0.2 kcal/mol)

isomer,relative enthalpy (kcal/mol)
CC(=O)N[C@H]1CCC[C@H](C=O)C1,1.0
CC(=O)N[C@H]1CCC[C@@H](C=O)C1,0.0